Interaction energies, calculated (isolated molecules, molecules kept rigid in the shapes that they have in contact, zero with the same shapes far apart, ±0.4 kJ/mol)

hydrosulfide ([SH-]) and phenol (Oc1ccccc1), S···H

distance (Å): interaction energy (kJ/mol)
1.66: -76.5
1.86: -105.0
2.06: -111.6
2.26: -107.7
2.46: -99.4
2.76: -84.7
3.06: -70.7
3.56: -51.9
4.06: -38.6
5.06: -22.4
6.06: -13.5
8.06: -6.9

NC(N)C(=O)O and OC=O, N···H

1.32: -20.2
1.52: -60.5
1.72: -69.0
1.92: -64.4
2.12: -55.4
2.42: -41.3
2.72: -29.7
3.22: -17.1
3.72: -10.2
4.72: -4.2
5.72: -1.9
7.72: -0.7

bromide ([Br-]) and methylphosphine (CP), Br···P

3.53: -22.5
3.73: -28.4
3.93: -29.8
4.13: -28.9
4.33: -26.8
4.63: -22.8
4.93: -18.9
5.43: -13.6
5.93: -9.9
6.93: -5.5
7.93: -3.4
9.93: -1.8

FC(F)[C@@H]1CN1 and chloroform (ClC(Cl)Cl), N···H

1.80: -9.2
2.00: -21.9
2.20: -24.8
2.40: -23.2
2.60: -20.1
2.90: -15.1
3.20: -11.0
3.70: -6.4
4.20: -3.9
5.20: -1.6
6.20: -0.7
8.20: -0.2